Molecules relaxed and distorted, calculated positions (Å). Atoms in the order of the SMILES, hydrogens last

C#C/C=C/C=C/C=C/C=O:

3.267 eV higher:
18
positions
C 0.645 2.728 4.437
C 0.289 1.920 3.720
C 0.076 0.838 2.830
C 0.270 0.926 1.441
C -0.222 -0.051 0.427
C 0.255 0.006 -0.774
C -0.280 -0.898 -1.640
C -0.118 -1.123 -3.060
C -0.543 -2.177 -3.861
O -0.325 -2.179 -5.077
H 0.856 3.569 5.191
H -0.312 0.078 3.366
H 0.633 1.850 1.020
H -0.618 -1.101 1.027
H 0.606 0.987 -1.176
H -0.676 -1.992 -1.232
H 0.421 -0.161 -3.563
H -0.952 -3.018 -3.301

Relaxed:
18
positions
C 0.638 2.796 4.507
C 0.367 1.926 3.714
C 0.037 0.885 2.806
C 0.239 0.970 1.475
C -0.103 -0.093 0.566
C 0.086 -0.020 -0.769
C -0.262 -1.091 -1.668
C -0.086 -1.051 -3.003
C -0.467 -2.189 -3.838
O -0.331 -2.225 -5.042
H 0.877 3.568 5.195
H -0.398 -0.014 3.226
H 0.674 1.872 1.061
H -0.538 -0.993 0.990
H 0.520 0.876 -1.200
H -0.693 -1.986 -1.228
H 0.339 -0.188 -3.501
H -0.901 -3.046 -3.292

C=CC[C@H](F)Cc1ccc(C)cc1:

0.370 eV higher:
28
positions
C 0.925 3.100 -1.204
C 1.844 2.624 -0.394
C 1.576 1.846 0.816
C 2.274 0.466 0.872
F 3.652 0.653 0.833
C 1.885 -0.464 -0.296
C 0.426 -0.841 -0.186
C -0.010 -1.769 0.771
C -1.303 -2.121 0.889
C -2.244 -1.600 0.030
C -3.735 -1.949 0.156
C -1.830 -0.682 -0.936
C -0.481 -0.333 -1.075
H -0.128 2.981 -0.950
H 1.182 3.704 -2.041
H 2.910 2.750 -0.640
H 1.979 2.394 1.731
H 0.527 1.678 1.003
H 2.073 -0.056 1.827
H 2.530 -1.343 -0.220
H 2.094 0.050 -1.220
H 0.724 -2.216 1.491
H -1.649 -2.840 1.614
H -4.227 -1.906 -0.827
H -4.256 -1.256 0.797
H -3.872 -2.979 0.528
H -2.538 -0.271 -1.636
H -0.182 0.338 -1.780

Relaxed:
28
positions
C 0.925 3.123 -1.172
C 1.868 2.609 -0.385
C 1.588 1.828 0.862
C 2.266 0.468 0.883
F 3.648 0.672 0.826
C 1.884 -0.455 -0.262
C 0.438 -0.864 -0.185
C 0.006 -1.770 0.784
C -1.333 -2.127 0.881
C -2.284 -1.593 0.012
C -3.736 -1.959 0.136
C -1.850 -0.695 -0.960
C -0.510 -0.333 -1.057
H -0.127 2.990 -0.950
H 1.180 3.695 -2.053
H 2.912 2.758 -0.634
H 1.951 2.381 1.731
H 0.513 1.685 0.986
H 2.066 -0.024 1.837
H 2.531 -1.332 -0.209
H 2.085 0.051 -1.206
H 0.726 -2.208 1.464
H -1.643 -2.837 1.636
H -4.238 -1.905 -0.829
H -4.251 -1.280 0.816
H -3.853 -2.969 0.526
H -2.567 -0.277 -1.656
H -0.194 0.366 -1.820